## Calculated bond dissociation enthalpies of CSCC(=O)CC(C)C (gas phase, 298.15 K, from a machine-learned potential, ±0.5 kcal/mol)

bond: radicals formed; bond dissociation enthalpy (kcal/mol)
- C-S: methyl radical ([CH3]) + CC(C)CC(=O)C[S]; 75.5
- C-S: C[S] + [CH2]C(=O)CC(C)C; 68.3
- C-C: [CH2]SC + CC(C)C[C]=O; 76.9
- C-C: CSC[C]=O + [CH2]C(C)C; 85.5
- C-C: [CH2]C(=O)CSC + isopropyl radical (C[CH]C); 82.8
- C-C: C[CH]CC(=O)CSC + methyl radical ([CH3]); 88.9
- C-H: [CH2]SCC(=O)CC(C)C + hydrogen atom ([H]); 94.5
- C-H: CS[CH]C(=O)CC(C)C + hydrogen atom ([H]); 85.5
- C-H: CSCC(=O)[CH]C(C)C + hydrogen atom ([H]); 92.0
- C-H: CSCC(=O)C[C](C)C + hydrogen atom ([H]); 96.9
- C-H: [CH2]C(C)CC(=O)CSC + hydrogen atom ([H]); 101.8